# Dissociation curves, calculated (isolated molecules, molecules kept rigid in the shapes that they have in contact, zero with the same shapes far apart, machine-learned potential, ±0.4 kJ/mol)

## C/C=C/C=C=O and O=c1cccc[nH]1, C···H

distance (Å)	interaction energy (kJ/mol)
1.99	-12
2.19	-24
2.39	-27
2.59	-25
2.79	-22
3.09	-17
3.39	-13
3.89	-8
4.39	-5
5.39	-2
6.39	-1
8.39	0

## FCCC=S and c1cc[nH]c1, C···N

distance (Å)	interaction energy (kJ/mol)
2.70	-18
2.90	-27
3.10	-29
3.30	-28
3.50	-25
3.80	-20
4.10	-16
4.60	-10
5.10	-7
6.10	-3
7.10	-2
9.10	-1

## C=C=CBr and CC(C)=O, Br···H

distance (Å)	interaction energy (kJ/mol)
2.63	-16
2.83	-21
3.03	-22
3.23	-21
3.43	-20
3.73	-16
4.03	-13
4.53	-9
5.03	-6
6.03	-3
7.03	-1
9.03	-1

## Cl/C=C/C=C/Br and ClC(Cl)Cl, Br···H

distance (Å)	interaction energy (kJ/mol)
2.47	-10
2.67	-17
2.87	-18
3.07	-17
3.27	-16
3.57	-12
3.87	-9
4.37	-6
4.87	-4
5.87	-1
6.87	-1
8.87	0

## Cl and CS(C)=O, H···O

distance (Å)	interaction energy (kJ/mol)
1.26	-16
1.46	-41
1.66	-46
1.86	-44
2.06	-38
2.36	-29
2.66	-21
3.16	-12
3.66	-7
4.66	-3
5.66	-1
7.66	0

## C=C(C)/C=C/Br and c1ccncc1, Br···C

distance (Å)	interaction energy (kJ/mol)
3.63	-10
3.83	-18
4.03	-20
4.23	-19
4.43	-17
4.73	-14
5.03	-10
5.53	-7
6.03	-4
7.03	-2
8.03	-1
10.03	0